## Calculated conformers (gas phase, atoms numbered as in the SMILES, hydrogens last, ±0.004 eV)

### C#CC[C@@H]1CC[C@@H](Oc2ccccc2)CC1

conformer,shape,energy above the lowest (eV)
1,C2-C3-C4-C5 -62°; C6-C7-O8-C9 -79°; C7-O8-C9-C10 -2°; C3 on C4 equatorial; O8 on C7 equatorial,0.000
2,C2-C3-C4-C5 -64°; C6-C7-O8-C9 -163°; C7-O8-C9-C10 -175°; C3 on C4 equatorial; O8 on C7 equatorial,0.001
3,C2-C3-C4-C5 63°; C6-C7-O8-C9 -164°; C7-O8-C9-C10 -174°; C3 on C4 equatorial; O8 on C7 equatorial,0.001
4,C2-C3-C4-C5 -63°; C6-C7-O8-C9 62°; C7-O8-C9-C10 91°; C3 on C4 equatorial; O8 on C7 equatorial,0.151

### C#CC[C@@H]1CC[C@H]([N+](=O)[O-])CC1

conformer,shape,energy above the lowest (eV)
1,C2-C3-C4-C5 -174°; C6-C7-N8-O9 10°; C3 on C4 equatorial; N8 on C7 axial,0.000
2,C2-C3-C4-C5 62°; C6-C7-N8-O9 -62°; C3 on C4 equatorial; N8 on C7 axial,0.072
3,C2-C3-C4-C5 -64°; C6-C7-N8-O9 -71°,0.218
4,C2-C3-C4-C5 65°; C6-C7-N8-O9 -53°,0.237
5,C2-C3-C4-C5 -179°; C6-C7-N8-O9 111°,0.238

### C#CC[C@@H]1CC[C@@H]([SiH3])CC1

conformer,shape,energy above the lowest (eV)
1,C2-C3-C4-C5 -175°; C3 on C4 equatorial; Si8 on C7 equatorial,0.000
2,C2-C3-C4-C5 62°; C3 on C4 equatorial; Si8 on C7 equatorial,0.006
3,C2-C3-C4-C5 -66°,0.270
4,C2-C3-C4-C5 179°,0.278
5,C2-C3-C4-C5 60°,0.285

### C#CC[C@@H]1CC[C@H](c2ccc(Cl)cc2)CC1

conformer,shape,energy above the lowest (eV)
1,C2-C3-C4-C5 -61°; C6-C7-C8-C9 119°; C3 on C4 axial; C8 on C7 equatorial,0.000
2,C2-C3-C4-C5 64°; C6-C7-C8-C9 -62°; C3 on C4 axial; C8 on C7 equatorial,0.084
3,C2-C3-C4-C5 -172°; C6-C7-C8-C9 -54°,0.202
4,C2-C3-C4-C5 58°; C6-C7-C8-C9 -69°,0.207
5,C2-C3-C4-C5 59°; C6-C7-C8-C9 -67°,0.228

### C#CC[C@@H]1CC[C@H](c2ccc(N)cc2)CC1

conformer,shape,energy above the lowest (eV)
1,C2-C3-C4-C5 -177°; C6-C7-C8-C9 -67°; C10-C11-N12-H28 -156°; C3 on C4 axial; C8 on C7 equatorial,0.000
2,C2-C3-C4-C5 -61°; C6-C7-C8-C9 -173°; C10-C11-N12-H28 -156°; C3 on C4 equatorial; C8 on C7 axial,0.039
3,C2-C3-C4-C5 -176°; C6-C7-C8-C9 5°; C10-C11-N12-H28 156°; C3 on C4 equatorial; C8 on C7 axial,0.042
4,C2-C3-C4-C5 62°; C6-C7-C8-C9 -178°; C10-C11-N12-H28 -155°; C3 on C4 equatorial; C8 on C7 axial,0.051
5,C2-C3-C4-C5 63°; C6-C7-C8-C9 -62°; C10-C11-N12-H28 157°; C3 on C4 equatorial; C8 on C7 axial,0.085

### C#CC[C@@H]1CC[C@@H](c2ccccc2)CC1

conformer,shape,energy above the lowest (eV)
1,C2-C3-C4-C5 -174°; C6-C7-C8-C9 -117°; C3 on C4 equatorial; C8 on C7 equatorial,0.000
2,C2-C3-C4-C5 62°; C6-C7-C8-C9 -118°; C3 on C4 equatorial; C8 on C7 equatorial,0.007
3,C2-C3-C4-C5 -65°; C6-C7-C8-C9 -125°,0.302
4,C2-C3-C4-C5 -57°; C6-C7-C8-C9 -113°,0.312
5,C2-C3-C4-C5 61°; C6-C7-C8-C9 -121°,0.321